**Calculated effects of one substituent (isolated molecules, 298.15 K, machine-learned potential, ±0.6 kcal/mol)**

**Bond dissociation enthalpy**

| substituent | molecule | product | bond dissociation enthalpy (kcal/mol) |
| --- | --- | --- | --- |
| 2-hydroxyethyl | OCCCc1ccccc1 | OCCCc1[c]cccc1 + [H] | 112.1 |
| 2-oxopropyl | CC(=O)CCc1ccccc1 | CC(=O)CCc1[c]cccc1 + [H] | 112.2 |
| dihydroxyboryl | OB(O)Cc1ccccc1 | OB(O)Cc1[c]cccc1 + [H] | 112.3 |
| tert-butyl | CC(C)(C)Cc1ccccc1 | CC(C)(C)Cc1[c]cccc1 + [H] | 112.3 |
| acetamido | CC(=O)NCc1ccccc1 | CC(=O)NCc1[c]cccc1 + [H] | 112.4 |
| dimethylphosphino | CP(C)Cc1ccccc1 | CP(C)Cc1[c]cccc1 + [H] | 112.4 |
| benzyl | c1ccc(CCc2ccccc2)cc1 | [c]1ccccc1CCc1ccccc1 + [H] | 112.4 |
| aminomethyl | NCCc1ccccc1 | NCCc1[c]cccc1 + [H] | 112.4 |
| methylsulfinyl | CS(=O)Cc1ccccc1 | CS(=O)Cc1[c]cccc1 + [H] | 112.4 |
| ethyl | CCCc1ccccc1 | CCCc1[c]cccc1 + [H] | 112.4 |
| cyclobutyl | c1ccc(CC2CCC2)cc1 | [c]1ccccc1CC1CCC1 + [H] | 112.5 |
| trimethylsilyl | C[Si](C)(C)Cc1ccccc1 | C[Si](C)(C)Cc1[c]cccc1 + [H] | 112.5 |
| cyanomethyl | N#CCCc1ccccc1 | N#CCCc1[c]cccc1 + [H] | 112.5 |
| phenoxy | c1ccc(COc2ccccc2)cc1 | [c]1ccccc1COc1ccccc1 + [H] | 112.5 |
| 4-methylphenyl | Cc1ccc(Cc2ccccc2)cc1 | Cc1ccc(Cc2[c]cccc2)cc1 + [H] | 112.5 |
| propargyl | C#CCCc1ccccc1 | C#CCCc1[c]cccc1 + [H] | 112.6 |
| methoxymethyl | COCCc1ccccc1 | COCCc1[c]cccc1 + [H] | 112.6 |
| isopropenyl | C=C(C)Cc1ccccc1 | C=C(C)Cc1[c]cccc1 + [H] | 112.6 |
| silyl | [SiH3]Cc1ccccc1 | [SiH3]Cc1[c]cccc1 + [H] | 112.6 |
| 4-pyridyl | c1ccc(Cc2ccncc2)cc1 | [c]1ccccc1Cc1ccncc1 + [H] | 112.6 |
| 4-chlorophenyl | Clc1ccc(Cc2ccccc2)cc1 | Clc1ccc(Cc2[c]cccc2)cc1 + [H] | 112.6 |
| fluoromethyl | FCCc1ccccc1 | FCCc1[c]cccc1 + [H] | 112.7 |
| dimethylamino | CN(C)Cc1ccccc1 | CN(C)Cc1[c]cccc1 + [H] | 112.7 |
| formyl | O=CCc1ccccc1 | O=CCc1[c]cccc1 + [H] | 112.7 |
| 4-cyanophenyl | N#Cc1ccc(Cc2ccccc2)cc1 | N#Cc1ccc(Cc2[c]cccc2)cc1 + [H] | 112.7 |
| carboxymethyl | O=C(O)CCc1ccccc1 | O=C(O)CCc1[c]cccc1 + [H] | 112.7 |
| 4-nitrophenyl | O=[N+]([O-])c1ccc(Cc2ccccc2)cc1 | O=[N+]([O-])c1ccc(Cc2[c]cccc2)cc1 + [H] | 112.7 |
| mercapto | SCc1ccccc1 | SCc1[c]cccc1 + [H] | 112.7 |
| methylsulfonyl | CS(=O)(=O)Cc1ccccc1 | CS(=O)(=O)Cc1[c]cccc1 + [H] | 112.8 |
| acetoxy | CC(=O)OCc1ccccc1 | CC(=O)OCc1[c]cccc1 + [H] | 112.8 |
| 2-thienyl | c1ccc(Cc2cccs2)cc1 | [c]1ccccc1Cc1cccs1 + [H] | 112.8 |
| carbamoyl | NC(=O)Cc1ccccc1 | NC(=O)Cc1[c]cccc1 + [H] | 112.8 |
| 2-furyl | c1ccc(Cc2ccco2)cc1 | [c]1ccccc1Cc1ccco1 + [H] | 112.9 |
| methoxycarbonyl | COC(=O)Cc1ccccc1 | COC(=O)Cc1[c]cccc1 + [H] | 113.0 |
| trifluoromethyl | FC(F)(F)Cc1ccccc1 | FC(F)(F)Cc1[c]cccc1 + [H] | 113.1 |
| bromo | BrCc1ccccc1 | BrCc1[c]cccc1 + [H] | 113.1 |
| methylthio | CSCc1ccccc1 | CSCc1[c]cccc1 + [H] | 113.2 |
| trifluoromethoxy | FC(F)(F)OCc1ccccc1 | FC(F)(F)OCc1[c]cccc1 + [H] | 113.2 |
| difluoromethyl | FC(F)Cc1ccccc1 | FC(F)Cc1[c]cccc1 + [H] | 113.3 |
| nitro | O=[N+]([O-])Cc1ccccc1 | O=[N+]([O-])Cc1[c]cccc1 + [H] | 113.4 |

**Deprotonation enthalpy**

| substituent | molecule | product | deprotonation enthalpy (kcal/mol) |
| --- | --- | --- | --- |
| hydroxymethyl | C=CC(CO)OC(=O)CCC | C=CC(CO)OC(=O)[CH-]CC | 358.3 |
| trifluoromethyl | C=CC(OC(=O)CCC)C(F)(F)F | C=CC(OC(=O)[CH-]CC)C(F)(F)F | 359.5 |
| acetyl | C=CC(OC(=O)CCC)C(C)=O | C=CC(OC(=O)[CH-]CC)C(C)=O | 360.3 |
| methoxymethyl | C=CC(COC)OC(=O)CCC | C=CC(COC)OC(=O)[CH-]CC | 365.9 |
| cyclobutyl | C=CC(OC(=O)CCC)C1CCC1 | C=CC(OC(=O)[CH-]CC)C1CCC1 | 368.0 |
| ethyl | C=CC(CC)OC(=O)CCC | C=CC(CC)OC(=O)[CH-]CC | 368.4 |
| H | C=CCOC(=O)CCC | C=CCOC(=O)[CH-]CC | 369.5 |

**Imine formation with methylamine with CN**

| substituent | molecule | product | reaction enthalpy (kcal/mol) |
| --- | --- | --- | --- |
| hydroxy | COc1ccc(C(CO)CC=O)cc1 | CN=CCC(CO)c1ccc(OC)cc1 + O | -5.3 |
| mercapto | COc1ccc(C(CS)CC=O)cc1 | CN=CCC(CS)c1ccc(OC)cc1 + O | -5.2 |
| 2-thienyl | COc1ccc(C(CC=O)Cc2cccs2)cc1 | CN=CCC(Cc1cccs1)c1ccc(OC)cc1 + O | -5.1 |
| isopropenyl | C=C(C)CC(CC=O)c1ccc(OC)cc1 | C=C(C)CC(CC=NC)c1ccc(OC)cc1 + O | -4.8 |
| H | COc1ccc(C(C)CC=O)cc1 | CN=CCC(C)c1ccc(OC)cc1 + O | -4.8 |
| cyclobutyl | COc1ccc(C(CC=O)CC2CCC2)cc1 | CN=CCC(CC1CCC1)c1ccc(OC)cc1 + O | -4.6 |
| methoxy | COCC(CC=O)c1ccc(OC)cc1 | CN=CCC(COC)c1ccc(OC)cc1 + O | -4.0 |
| methoxymethyl | COCCC(CC=O)c1ccc(OC)cc1 | CN=CCC(CCOC)c1ccc(OC)cc1 + O | -2.8 |